Geometry (computed, isolated molecules, Å, at the energy minimum)

35
C13H18N4
H 4.5280 -0.6978 -2.3613
C 2.9119 1.8756 -1.6394
C -1.2842 -0.5528 -1.6313
H -1.6004 -0.2558 -2.6333
C -2.2449 -1.4549 0.5260
H -3.1231 0.0517 -0.7015
C -2.5361 -0.8660 -0.8132
H 0.6502 2.9935 -0.2981
H 2.0610 3.2388 0.7407
H 2.5512 2.8860 -1.7042
C -1.5044 -1.9707 2.5925
C 0.3884 0.2007 0.1939
C -0.4702 0.1415 1.4612
C -0.4072 0.5623 -1.0627
H -1.0525 1.0651 1.5464
N 2.5325 1.0155 -0.6796
C -1.3777 -1.0478 1.5150
N 3.7760 1.3083 -2.4636
H -0.9591 -1.9472 3.5211
H 0.1852 0.1089 2.3354
C 1.1822 2.6175 0.5745
C -2.4406 -2.9070 2.2326
C 3.8893 0.0606 -1.9442
H 0.5281 2.7224 1.4365
H -2.8173 -3.7692 2.7520
H 0.8328 -0.7865 0.0456
C 1.5724 1.1590 0.4119
N -2.8824 -2.5823 0.9781
H 0.2973 0.8549 -1.8456
H 2.0996 0.8293 1.3089
H -3.5615 -3.0992 0.4523
H -3.1622 -1.5627 -1.3756
N 3.1576 -0.1690 -0.8674
H -1.0332 1.4382 -0.8620
H -0.6871 -1.4609 -1.7416
SMILES: C[C@@H]([C@@H]1CCCc2[nH]ccc2C1)n1cncn1

40
C16H18F3N3
C -0.6011 2.2497 -0.2482
H 0.7736 4.1642 1.3336
H -2.3346 1.8363 -1.4468
H -1.4594 3.3027 -1.9151
H -0.6167 1.7374 2.3458
C 0.3531 -2.1624 1.0171
C -0.8629 -3.7046 -0.9669
H -0.9607 -0.6768 2.7870
C 0.0467 -0.2682 2.6736
C 0.0095 1.0016 1.8325
C 1.6664 2.6950 -1.3401
F 0.1152 -1.3285 -3.2129
C -0.4967 0.8540 0.3978
C -1.3469 2.2757 -1.5723
H 1.0195 1.4220 1.7993
H 0.3111 -3.9503 2.1875
H 1.9093 -0.9055 1.7964
C -0.5746 -2.3621 -1.1950
H -1.5191 0.4624 0.4197
F -1.5529 -2.6739 -3.3215
N 0.7086 2.8855 -0.3886
C 0.9719 -1.3608 2.1292
C 0.0386 -1.5675 -0.2139
H 0.2728 0.1311 -1.4866
H 1.2293 -2.0455 2.9369
H 1.4194 0.0552 -0.1809
H -0.7619 -5.3230 0.4338
H -1.1451 2.8816 0.4571
H -1.3353 -4.2888 -1.7407
C 1.2754 3.7885 0.4587
C -0.5426 -4.2811 0.2518
F -1.7965 -0.7453 -2.4080
N 2.7273 3.4185 -1.0936
C 0.3685 -0.1103 -0.4341
N 2.4748 4.1246 0.0661
H -0.8323 1.7139 -2.3484
H 1.5502 2.0390 -2.1839
C -0.9496 -1.7842 -2.5320
H 0.3879 0.0073 3.6729
C 0.0598 -3.5076 1.2325
SMILES: C[C@@H]([C@@H]1CCCc2cccc(C(F)(F)F)c2C1)n1cnnc1